Relaxed molecules: calculated positions (Å); atoms in the order of the SMILES, hydrogens last

## CS[C@@H]1CCC=C[C@H]1C(C)(C)C

| atom | x (Å) | y (Å) | z (Å) |
| --- | --- | --- | --- |
| C1 | 2.24 | -2.27 | 2.05 |
| S2 | 1.18 | -2.26 | 0.59 |
| C3 | 0.60 | -0.53 | 0.60 |
| C4 | -0.18 | -0.18 | 1.87 |
| C5 | -1.46 | -1.00 | 2.00 |
| C6 | -2.23 | -0.96 | 0.72 |
| C7 | -1.68 | -0.64 | -0.46 |
| C8 | -0.23 | -0.33 | -0.68 |
| C9 | 0.02 | 1.04 | -1.39 |
| C10 | -0.91 | 1.16 | -2.60 |
| C11 | -0.22 | 2.22 | -0.46 |
| C12 | 1.46 | 1.08 | -1.91 |
| H13 | 1.67 | -2.18 | 2.97 |
| H14 | 2.97 | -1.46 | 1.99 |
| H15 | 2.76 | -3.22 | 2.04 |
| H16 | 1.50 | 0.09 | 0.56 |
| H17 | -0.44 | 0.88 | 1.83 |
| H18 | 0.46 | -0.31 | 2.75 |
| H19 | -1.22 | -2.03 | 2.25 |
| H20 | -2.07 | -0.61 | 2.82 |
| H21 | -3.28 | -1.23 | 0.75 |
| H22 | -2.31 | -0.67 | -1.34 |
| H23 | 0.13 | -1.08 | -1.41 |
| H24 | -1.95 | 1.29 | -2.29 |
| H25 | -0.63 | 2.04 | -3.19 |
| H26 | -0.84 | 0.29 | -3.24 |
| H27 | -0.13 | 3.15 | -1.02 |
| H28 | 0.51 | 2.25 | 0.35 |
| H29 | -1.22 | 2.18 | -0.03 |
| H30 | 1.64 | 0.27 | -2.61 |
| H31 | 2.19 | 1.00 | -1.11 |
| H32 | 1.64 | 2.02 | -2.42 |

Double bond: C6=C7

## CO[C@@](O)(Cc1ccco1)[C@H]1CO1

| atom | x (Å) | y (Å) | z (Å) |
| --- | --- | --- | --- |
| C1 | 0.49 | 2.16 | 1.33 |
| O2 | -0.23 | 1.29 | 0.48 |
| C3 | 0.58 | 0.41 | -0.28 |
| O4 | 1.40 | -0.37 | 0.54 |
| C5 | -0.38 | -0.44 | -1.11 |
| C6 | -1.33 | -1.22 | -0.28 |
| C7 | -2.68 | -1.18 | -0.11 |
| C8 | -2.99 | -2.20 | 0.85 |
| C9 | -1.82 | -2.78 | 1.19 |
| O10 | -0.79 | -2.20 | 0.51 |
| C11 | 1.47 | 1.21 | -1.21 |
| C12 | 2.92 | 1.28 | -1.05 |
| O13 | 2.32 | 0.46 | -2.06 |
| H14 | -0.25 | 2.69 | 1.92 |
| H15 | 1.08 | 2.89 | 0.76 |
| H16 | 1.16 | 1.61 | 1.99 |
| H17 | 0.88 | -1.11 | 0.87 |
| H18 | 0.22 | -1.09 | -1.73 |
| H19 | -0.96 | 0.23 | -1.75 |
| H20 | -3.35 | -0.51 | -0.59 |
| H21 | -3.96 | -2.47 | 1.23 |
| H22 | -1.55 | -3.58 | 1.86 |
| H23 | 0.95 | 2.03 | -1.70 |
| H24 | 3.38 | 0.73 | -0.24 |
| H25 | 3.45 | 2.14 | -1.43 |

Aromatic bonds: C6:C7, C6:O10, C7:C8, C8:C9, C9:O10

## N#CC[C@@H]1C(=O)N[C@@H]1[C@H]1CO1

| atom | x (Å) | y (Å) | z (Å) |
| --- | --- | --- | --- |
| N1 | 3.31 | 0.99 | 0.10 |
| C2 | 2.44 | 0.50 | -0.48 |
| C3 | 1.31 | -0.13 | -1.17 |
| C4 | 0.59 | -1.11 | -0.26 |
| C5 | -0.75 | -1.63 | -0.82 |
| O6 | -1.09 | -2.19 | -1.82 |
| N7 | -1.41 | -1.18 | 0.29 |
| C8 | -0.25 | -0.58 | 0.93 |
| C9 | -0.33 | 0.91 | 1.12 |
| C10 | -1.20 | 1.75 | 0.30 |
| O11 | -1.59 | 1.37 | 1.63 |
| H12 | 1.68 | -0.65 | -2.05 |
| H13 | 0.64 | 0.65 | -1.51 |
| H14 | 1.26 | -1.93 | 0.02 |
| H15 | -2.38 | -1.20 | 0.55 |
| H16 | 0.00 | -1.05 | 1.88 |
| H17 | 0.53 | 1.36 | 1.59 |
| H18 | -1.79 | 1.30 | -0.49 |
| H19 | -0.96 | 2.80 | 0.18 |

Double bond: C5=O6
Triple bond: N1#C2

## C[Si](C)(C)C(=O)C(=O)C=O

| atom | x (Å) | y (Å) | z (Å) |
| --- | --- | --- | --- |
| C1 | 0.24 | -2.24 | -0.08 |
| Si2 | 0.70 | -0.44 | -0.07 |
| C3 | 2.28 | -0.13 | 0.85 |
| C4 | 0.73 | 0.27 | -1.80 |
| C5 | -0.66 | 0.50 | 0.92 |
| O6 | -0.55 | 0.80 | 2.09 |
| C7 | -2.02 | 0.79 | 0.27 |
| O8 | -2.52 | 0.00 | -0.50 |
| C9 | -2.74 | 2.09 | 0.59 |
| O10 | -2.13 | 3.11 | 0.78 |
| H11 | 0.99 | -2.82 | -0.61 |
| H12 | -0.72 | -2.39 | -0.58 |
| H13 | 0.17 | -2.63 | 0.93 |
| H14 | 2.19 | -0.45 | 1.89 |
| H15 | 2.53 | 0.93 | 0.86 |
| H16 | 3.11 | -0.67 | 0.40 |
| H17 | 0.93 | 1.34 | -1.78 |
| H18 | 1.51 | -0.21 | -2.39 |
| H19 | -0.22 | 0.11 | -2.30 |
| H20 | -3.84 | 2.04 | 0.54 |

Double bonds: C5=O6, C7=O8, C9=O10